Bond strengths (computed, isolated molecules, 298.15 K, from a machine-learned potential, ±0.5 kcal/mol)

**CC(C)(CF)Cc1ccccc1**

bond	radicals formed	bond dissociation enthalpy (kcal/mol)
C-C	methyl radical, [CH3] + C[C](CF)Cc1ccccc1	88.6
C-C	C[C](C)Cc1ccccc1 + [CH2]F	90.2
C-F	[CH2]C(C)(C)Cc1ccccc1 + fluorine atom, [F]	114.6
C-C	C[C](C)CF + benzyl radical, [CH2]c1ccccc1	76.1
C-C	[CH2]C(C)(C)CF + phenyl radical, [c]1ccccc1	104.2
C-H	[CH2]C(C)(CF)Cc1ccccc1 + hydrogen atom, [H]	102.6
C-H	CC(C)([CH]F)Cc1ccccc1 + hydrogen atom, [H]	100.3
C-H	CC(C)([CH]c1ccccc1)CF + hydrogen atom, [H]	94.1
C-H	CC(C)(CF)Cc1[c]cccc1 + hydrogen atom, [H]	112.3
C-H	CC(C)(CF)Cc1c[c]ccc1 + hydrogen atom, [H]	112.5
C-H	CC(C)(CF)Cc1cc[c]cc1 + hydrogen atom, [H]	112.9

**CC(C)(C)COC(=S)CC(N)=O**

bond	radicals formed	bond dissociation enthalpy (kcal/mol)
C-C	methyl radical, [CH3] + C[C](C)COC(=S)CC(N)=O	88.7
C-C	tert-butyl radical, C[C](C)C + [CH2]OC(=S)CC(N)=O	88.5
C-O	[CH2]C(C)(C)C + NC(=O)CC([O])=S	66.3
C-O	CC(C)(C)C[O] + NC(=O)C[C]=S	95.5
C-C	CC(C)(C)CO[C]=S + [CH2]C(N)=O	85.8
C-C	[CH2]C(=S)OCC(C)(C)C + N[C]=O	76.7
C-N	CC(C)(C)COC(=S)C[C]=O + amino radical, [NH2]	99.6
C-H	[CH2]C(C)(C)COC(=S)CC(N)=O + hydrogen atom, [H]	102.8
C-H	CC(C)(C)[CH]OC(=S)CC(N)=O + hydrogen atom, [H]	98.6
C-H	CC(C)(C)COC(=S)[CH]C(N)=O + hydrogen atom, [H]	88.5
N-H	CC(C)(C)COC(=S)CC([NH])=O + hydrogen atom, [H]	113.7